Computed bond strengths (gas phase, 298.15 K, from a machine-learned potential, ±1.9 kJ/mol)

**CCCN=CCC#N**

| bond | radicals formed | bond dissociation enthalpy (kJ/mol) |
| --- | --- | --- |
| C-N | [CH2]CC + [N]=CCC#N | 327 |
| C-C | [CH2]C + [CH2]N=CCC#N | 327 |
| C-C | [CH]=NCCC + [CH2]C#N | 343 |
| C-H | CCCN=C[CH]C#N + [H] | 354 |
| C-H | CC[CH]N=CCC#N + [H] | 361 |
| C-C | [CH3] + [CH2]CN=CCC#N | 379 |
| C-H | CCCN=[C]CC#N + [H] | 413 |
| C-H | C[CH]CN=CCC#N + [H] | 418 |
| C-H | [CH2]CCN=CCC#N + [H] | 426 |
| C-C | [CH2]C=NCCC + [C]#N | 453 |

**CCCN=CCC(C)=O**

| bond | radicals formed | bond dissociation enthalpy (kJ/mol) |
| --- | --- | --- |
| C-C | [CH2]C=NCCC + C[C]=O | 302 |
| C-N | [CH2]CC + CC(=O)CC=[N] | 319 |
| C-C | [CH2]C + [CH2]N=CCC(C)=O | 326 |
| C-C | [CH]=NCCC + [CH2]C(C)=O | 352 |
| C-H | CCCN=C[CH]C(C)=O + [H] | 356 |
| C-C | CCCN=CC[C]=O + [CH3] | 357 |
| C-H | CC[CH]N=CCC(C)=O + [H] | 361 |
| C-C | [CH3] + [CH2]CN=CCC(C)=O | 380 |
| C-H | [CH2]C(=O)CC=NCCC + [H] | 404 |
| C-H | CCCN=[C]CC(C)=O + [H] | 410 |
| C-H | C[CH]CN=CCC(C)=O + [H] | 417 |
| C-H | [CH2]CCN=CCC(C)=O + [H] | 424 |

**CCCN=CCC=O**

| bond | radicals formed | bond dissociation enthalpy (kJ/mol) |
| --- | --- | --- |
| C-C | [CH2]C=NCCC + [CH]=O | 300 |
| C-N | [CH2]CC + [N]=CCC=O | 320 |
| C-C | [CH2]C + [CH2]N=CCC=O | 327 |
| C-C | [CH]=NCCC + [CH2]C=O | 345 |
| C-H | CCCN=C[CH]C=O + [H] | 356 |
| C-H | CC[CH]N=CCC=O + [H] | 362 |
| C-H | CCCN=CC[C]=O + [H] | 375 |
| C-C | [CH3] + [CH2]CN=CCC=O | 379 |
| C-H | CCCN=[C]CC=O + [H] | 406 |
| C-H | C[CH]CN=CCC=O + [H] | 418 |
| C-H | [CH2]CCN=CCC=O + [H] | 424 |

**CCCN=CCN**

| bond | radicals formed | bond dissociation enthalpy (kJ/mol) |
| --- | --- | --- |
| C-N | [CH2]C=NCCC + [NH2] | 313 |
| C-N | [CH2]CC + [N]=CCN | 317 |
| C-H | CCCN=C[CH]N + [H] | 318 |
| C-C | [CH2]C + [CH2]N=CCN | 327 |
| C-C | [CH]=NCCC + [CH2]N | 347 |
| C-H | CC[CH]N=CCN + [H] | 365 |
| C-C | [CH3] + [CH2]CN=CCN | 377 |
| C-H | CCCN=[C]CN + [H] | 405 |
| C-H | C[CH]CN=CCN + [H] | 416 |
| N-H | CCCN=CC[NH] + [H] | 419 |
| C-H | [CH2]CCN=CCN + [H] | 424 |

**CCCN=CCS**

| bond | radicals formed | bond dissociation enthalpy (kJ/mol) |
| --- | --- | --- |
| C-S | [CH2]C=NCCC + [SH] | 268 |
| C-N | [CH2]CC + [N]=CCS | 321 |
| C-C | [CH2]C + [CH2]N=CCS | 325 |
| C-C | [CH]=NCCC + [CH2]S | 352 |
| C-H | CCCN=C[CH]S + [H] | 355 |
| C-H | CC[CH]N=CCS + [H] | 360 |
| S-H | CCCN=CC[S] + [H] | 367 |
| C-C | [CH3] + [CH2]CN=CCS | 379 |
| C-H | CCCN=[C]CS + [H] | 407 |
| C-H | C[CH]CN=CCS + [H] | 417 |
| C-H | [CH2]CCN=CCS + [H] | 426 |

**CCCN=CCSC**

| bond | radicals formed | bond dissociation enthalpy (kJ/mol) |
| --- | --- | --- |
| C-S | [CH2]C=NCCC + C[S] | 263 |
| C-S | CCCN=CC[S] + [CH3] | 313 |
| C-N | [CH2]CC + CSCC=[N] | 318 |
| C-C | [CH2]C + [CH2]N=CCSC | 325 |
| C-C | [CH]=NCCC + [CH2]SC | 349 |
| C-H | CCCN=C[CH]SC + [H] | 353 |
| C-H | CC[CH]N=CCSC + [H] | 361 |
| C-C | [CH3] + [CH2]CN=CCSC | 378 |
| C-H | [CH2]SCC=NCCC + [H] | 393 |
| C-H | CCCN=[C]CSC + [H] | 409 |
| C-H | C[CH]CN=CCSC + [H] | 416 |
| C-H | [CH2]CCN=CCSC + [H] | 422 |

**CCN=CCC(C)(C)C**

| bond | radicals formed | bond dissociation enthalpy (kJ/mol) |
| --- | --- | --- |
| C-N | [CH2]C + CC(C)(C)CC=[N] | 312 |
| C-C | [CH2]C=NCC + C[C](C)C | 316 |
| C-C | [CH3] + [CH2]N=CCC(C)(C)C | 328 |
| C-H | C[CH]N=CCC(C)(C)C + [H] | 358 |
| C-C | CCN=CC[C](C)C + [CH3] | 365 |
| C-H | CCN=C[CH]C(C)(C)C + [H] | 372 |
| C-C | [CH]=NCC + [CH2]C(C)(C)C | 377 |
| C-H | CCN=[C]CC(C)(C)C + [H] | 402 |
| C-H | [CH2]C(C)(C)CC=NCC + [H] | 427 |
| C-H | [CH2]CN=CCC(C)(C)C + [H] | 427 |

**CCN=CCCO**

| bond | radicals formed | bond dissociation enthalpy (kJ/mol) |
| --- | --- | --- |
| C-N | [CH2]C + [N]=CCCO | 321 |
| C-C | [CH2]C=NCC + [CH2]O | 330 |
| C-C | [CH3] + [CH2]N=CCCO | 332 |
| C-H | C[CH]N=CCCO + [H] | 361 |
| C-H | CCN=C[CH]CO + [H] | 374 |
| C-C | [CH]=NCC + [CH2]CO | 390 |
| C-H | CCN=CC[CH]O + [H] | 395 |
| C-H | CCN=[C]CCO + [H] | 407 |
| C-O | [CH2]CC=NCC + [OH] | 410 |
| C-H | [CH2]CN=CCCO + [H] | 428 |
| O-H | CCN=CCC[O] + [H] | 451 |